Calculated tautomeric equilibria (gas phase, 298.15 K, from a machine-learned potential, ±0.4 kcal/mol)

{"tautomer_a": "O=C(O)C1CCCOC1", "tautomer_b": "OC(O)=C1CCCOC1", "delta_h_a_to_b_kcal_per_mol": 26.1, "delta_g_a_to_b_kcal_per_mol": 25.4}
{"tautomer_a": "O=C(O)C1CCCc2onnc2C1F", "tautomer_b": "OC(O)=C1CCCc2onnc2C1F", "delta_h_a_to_b_kcal_per_mol": 22.7, "delta_g_a_to_b_kcal_per_mol": 22.9}
{"tautomer_a": "O=C(O)C1CCNO1", "tautomer_b": "OC(O)=C1CCNO1", "delta_h_a_to_b_kcal_per_mol": 24.7, "delta_g_a_to_b_kcal_per_mol": 23.5}
{"tautomer_a": "O=C(O)C1CCSCS1", "tautomer_b": "OC(O)=C1CCSCS1", "delta_h_a_to_b_kcal_per_mol": 18.2, "delta_g_a_to_b_kcal_per_mol": 18.0}
{"tautomer_a": "O=C(O)C1CNC2CC2C1", "tautomer_b": "OC(O)=C1CNC2CC2C1", "delta_h_a_to_b_kcal_per_mol": 25.2, "delta_g_a_to_b_kcal_per_mol": 24.5}
{"tautomer_a": "O=C(O)C1COCC(F)C1", "tautomer_b": "OC(O)=C1COCC(F)C1", "delta_h_a_to_b_kcal_per_mol": 25.6, "delta_g_a_to_b_kcal_per_mol": 25.0}